# Conformers, calculated (gas phase, atoms numbered as in the SMILES, hydrogens last, from a machine-learned potential, ±0.1 kcal/mol)

## COC[Si](C)(C)[C@H]1N[C@H](N(C)C)CCS1

| conformer | shape | energy above the lowest (kcal/mol) |
| --- | --- | --- |
| 1 | C1-O2-C3-Si4 -178°; O2-C3-Si4-C5 -166°; C3-Si4-C7-N8 -26°; N8-C9-N10-C11 62°; Si4 on C7 equatorial; N10 on C9 axial; hydrogen bond N8-H···O2 2.27 Å | 0.00 |
| 2 | C1-O2-C3-Si4 -180°; O2-C3-Si4-C5 175°; C3-Si4-C7-N8 -61°; N8-C9-N10-C11 -55°; hydrogen bond N8-H···O2 2.18 Å | 0.66 |
| 3 | C1-O2-C3-Si4 -93°; O2-C3-Si4-C5 -45°; C3-Si4-C7-N8 65°; N8-C9-N10-C11 -172°; Si4 on C7 equatorial; N10 on C9 axial | 2.04 |
| 4 | C1-O2-C3-Si4 -105°; O2-C3-Si4-C5 -62°; C3-Si4-C7-N8 -174°; N8-C9-N10-C11 -176°; Si4 on C7 equatorial; N10 on C9 axial | 2.11 |
| 5 | C1-O2-C3-Si4 -180°; O2-C3-Si4-C5 -58°; C3-Si4-C7-N8 -171°; N8-C9-N10-C11 61° | 2.12 |

## COC[Si](C)(C)[C@H]1N[C@@H](N(C)C)CCS1

| conformer | shape | energy above the lowest (kcal/mol) |
| --- | --- | --- |
| 1 | C1-O2-C3-Si4 -177°; O2-C3-Si4-C5 -62°; C3-Si4-C7-N8 -66°; N8-C9-N10-C11 60°; Si4 on C7 equatorial; N10 on C9 equatorial; hydrogen bond N8-H···O2 2.20 Å | 0.00 |
| 2 | C1-O2-C3-Si4 -175°; O2-C3-Si4-C5 178°; C3-Si4-C7-N8 64°; N8-C9-N10-C11 171°; Si4 on C7 equatorial; N10 on C9 equatorial | 1.22 |
| 3 | C1-O2-C3-Si4 175°; O2-C3-Si4-C5 -178°; C3-Si4-C7-N8 179°; N8-C9-N10-C11 -66°; Si4 on C7 equatorial; N10 on C9 equatorial | 1.41 |
| 4 | C1-O2-C3-Si4 -178°; O2-C3-Si4-C5 67°; C3-Si4-C7-N8 177°; N8-C9-N10-C11 71°; Si4 on C7 equatorial; N10 on C9 equatorial | 3.35 |
| 5 | C1-O2-C3-Si4 -180°; O2-C3-Si4-C5 57°; C3-Si4-C7-N8 -65°; N8-C9-N10-C11 -69°; Si4 on C7 equatorial; N10 on C9 equatorial | 3.77 |

## C=C/C=C(/C(=O)CCl)c1ccc(F)cc1

| conformer | shape | energy above the lowest (kcal/mol) |
| --- | --- | --- |
| 1 | C1-C2-C3-C4 178°; C3-C4-C5-O6 -18°; C4-C5-C7-Cl8 -64°; C3-C4-C9-C10 -64° | 0.00 |
| 2 | C1-C2-C3-C4 177°; C3-C4-C5-O6 -173°; C4-C5-C7-Cl8 69°; C3-C4-C9-C10 124° | 0.13 |
| 3 | C1-C2-C3-C4 177°; C3-C4-C5-O6 176°; C4-C5-C7-Cl8 -71°; C3-C4-C9-C10 -56° | 0.15 |
| 4 | C1-C2-C3-C4 179°; C3-C4-C5-O6 0°; C4-C5-C7-Cl8 180°; C3-C4-C9-C10 -90° | 0.80 |